Effects of one substituent (calculated, gas phase)

Length of the C=C bond:

| substituent | molecule | length of the C=C bond (Å) |
| --- | --- | --- |
| cyclobutyl | CS(=O)(=O)C(=C=O)CC1CCC1 | 1.323 |
| 4-methylphenyl | Cc1ccc(CC(=C=O)S(C)(=O)=O)cc1 | 1.321 |
| H | CC(=C=O)S(C)(=O)=O | 1.322 |
| 4-nitrophenyl | CS(=O)(=O)C(=C=O)Cc1ccc([N+](=O)[O-])cc1 | 1.322 |
| 4-chlorophenyl | CS(=O)(=O)C(=C=O)Cc1ccc(Cl)cc1 | 1.322 |

Length of the C=O bond:

| substituent | molecule | length of the C=O bond (Å) |
| --- | --- | --- |
| mercapto | O=C(OCS)OCCl | 1.200 |
| formyl | O=CCOC(=O)OCCl | 1.197 |
| carboxy | O=C(O)COC(=O)OCCl | 1.198 |
| H | COC(=O)OCCl | 1.199 |
| trifluoromethyl | O=C(OCCl)OCC(F)(F)F | 1.196 |

Length of the N:O bond:

| substituent | molecule | length of the N:O bond (Å) |
| --- | --- | --- |
| methoxy | COc1cc(O)on1 | 1.419 |
| tert-butyl | CC(C)(C)c1cc(O)on1 | 1.414 |
| amino | Nc1cc(O)on1 | 1.422 |
| H | Oc1ccno1 | 1.413 |
| 2-hydroxyethyl | OCCc1cc(O)on1 | 1.411 |